## Electron affinities of radicals, computed (gas phase, 298.15 K, from a machine-learned potential, ±0.7 kcal/mol)

radical: anion, electron affinity (kcal/mol)
CC(C)(C)c1cccc(C(=O)[N]CC(F)(F)F)c1: CC(C)(C)c1cccc(C(=O)[N-]CC(F)(F)F)c1, 79.5